# Enthalpies of homolysis, calculated (isolated molecules, 298.15 K, ±0.5 kcal/mol)

## CCCC(C#N)C1CCC1

bond  radicals formed                              enthalpy of homolysis (kcal/mol)
C-C   methyl radical ([CH3]) + [CH2]CC(C#N)C1CCC1  89.9
C-C   ethyl radical ([CH2]C) + [CH2]C(C#N)C1CCC1   90.5
C-C   [CH2]CC + N#C[CH]C1CCC1                      81.4
C-C   CCC[CH]C1CCC1 + [C]#N                        120.4
C-C   CCC[CH]C#N + [CH]1CCC1                       83.8
C-H   [CH2]CCC(C#N)C1CCC1 + hydrogen atom ([H])    101.3
C-H   C[CH]CC(C#N)C1CCC1 + hydrogen atom ([H])     99.0
C-H   CC[CH]C(C#N)C1CCC1 + hydrogen atom ([H])     100.5
C-H   CCC[C](C#N)C1CCC1 + hydrogen atom ([H])      90.0
C-H   CCCC(C#N)[C]1CCC1 + hydrogen atom ([H])      99.6
C-H   CCCC(C#N)C1[CH]CC1 + hydrogen atom ([H])     100.5
C-H   CCCC(C#N)C1C[CH]C1 + hydrogen atom ([H])     100.3

## COC(=O)c1cccc(C(N)=O)n1

bond  radicals formed                                    enthalpy of homolysis (kcal/mol)
C-O   methyl radical ([CH3]) + NC(=O)c1cccc(C([O])=O)n1  88.2
C-O   methoxy radical (C[O]) + NC(=O)c1cccc([C]=O)n1     101.1
C-C   CO[C]=O + NC(=O)c1ccc[c]n1                         101.3
C-C   COC(=O)c1ccc[c]n1 + N[C]=O                         100.4
C-N   COC(=O)c1cccc([C]=O)n1 + amino radical ([NH2])     105.7
C-H   [CH2]OC(=O)c1cccc(C(N)=O)n1 + hydrogen atom ([H])  99.3
C-H   COC(=O)c1[c]ccc(C(N)=O)n1 + hydrogen atom ([H])    115.1
C-H   COC(=O)c1c[c]cc(C(N)=O)n1 + hydrogen atom ([H])    112.7
C-H   COC(=O)c1cc[c]c(C(N)=O)n1 + hydrogen atom ([H])    115.9
N-H   COC(=O)c1cccc(C([NH])=O)n1 + hydrogen atom ([H])   116.6

## CC(=O)CC1NC1C

bond  radicals formed                           enthalpy of homolysis (kcal/mol)
C-C   methyl radical ([CH3]) + CC1NC1C[C]=O     84.7
C-C   acetyl radical (C[C]=O) + [CH2]C1NC1C     80.1
C-C   [CH2]C(C)=O + CC1[CH]N1                   90.5
C-C   CC(=O)CC1[CH]N1 + methyl radical ([CH3])  96.0
C-H   [CH2]C(=O)CC1NC1C + hydrogen atom ([H])   96.0
C-H   CC(=O)[CH]C1NC1C + hydrogen atom ([H])    87.9
C-H   CC(=O)C[C]1NC1C + hydrogen atom ([H])     102.3
N-H   CC(=O)CC1[N]C1C + hydrogen atom ([H])     95.2
C-H   C[C]1NC1CC(C)=O + hydrogen atom ([H])     102.9
C-H   [CH2]C1NC1CC(C)=O + hydrogen atom ([H])   98.3

## O=C(O)CC=CC(=O)CF

bond  radicals formed                             enthalpy of homolysis (kcal/mol)
C-O   O=[C]CC=CC(=O)CF + hydroxyl radical ([OH])  109.5
C-C   O=[C]O + [CH2]C=CC(=O)CF                    73.4
C-C   [CH2]C(=O)O + [CH]=CC(=O)CF                 97.9
C-C   [CH]=CCC(=O)O + O=[C]CF                     97.4
C-C   O=[C]C=CCC(=O)O + [CH2]F                    82.6
C-F   [CH2]C(=O)C=CCC(=O)O + fluorine atom ([F])  103.6
O-H   [O]C(=O)CC=CC(=O)CF + hydrogen atom ([H])   110.6
C-H   O=C(O)[CH]C=CC(=O)CF + hydrogen atom ([H])  80.9
C-H   O=C(O)C[C]=CC(=O)CF + hydrogen atom ([H])   108.5
C-H   O=C(O)CC=[C]C(=O)CF + hydrogen atom ([H])   109.4
C-H   O=C([CH]F)C=CCC(=O)O + hydrogen atom ([H])  90.8

## CCc1cccc2ccc(O)cc12

bond  radicals formed                                  enthalpy of homolysis (kcal/mol)
C-C   methyl radical ([CH3]) + [CH2]c1cccc2ccc(O)cc12  76.2
C-C   ethyl radical ([CH2]C) + Oc1ccc2ccc[c]c2c1       102.1
C-O   CCc1cccc2cc[c]cc12 + hydroxyl radical ([OH])     111.7
C-H   [CH2]Cc1cccc2ccc(O)cc12 + hydrogen atom ([H])    101.1
C-H   C[CH]c1cccc2ccc(O)cc12 + hydrogen atom ([H])     86.6
C-H   CCc1[c]ccc2ccc(O)cc12 + hydrogen atom ([H])      112.2
C-H   CCc1c[c]cc2ccc(O)cc12 + hydrogen atom ([H])      112.9
C-H   CCc1cc[c]c2ccc(O)cc12 + hydrogen atom ([H])      113.2
C-H   CCc1cccc2[c]cc(O)cc12 + hydrogen atom ([H])      113.1
C-H   CCc1cccc2c[c]c(O)cc12 + hydrogen atom ([H])      113.6
O-H   CCc1cccc2ccc([O])cc12 + hydrogen atom ([H])      84.7
C-H   CCc1cccc2ccc(O)[c]c12 + hydrogen atom ([H])      112.8

## COC(=O)C1CCCC1N(C)C

bond  radicals formed                                enthalpy of homolysis (kcal/mol)
C-O   methyl radical ([CH3]) + CN(C)C1CCCC1C([O])=O  82.0
C-O   methoxy radical (C[O]) + CN(C)C1CCCC1[C]=O     100.2
C-C   CO[C]=O + CN(C)C1[CH]CCC1                      91.9
C-N   COC(=O)C1[CH]CCC1 + C[N]C                      77.1
C-N   C[N]C1CCCC1C(=O)OC + methyl radical ([CH3])    78.3
C-H   [CH2]OC(=O)C1CCCC1N(C)C + hydrogen atom ([H])  99.3
C-H   COC(=O)[C]1CCCC1N(C)C + hydrogen atom ([H])    91.3
C-H   COC(=O)C1[CH]CCC1N(C)C + hydrogen atom ([H])   97.2
C-H   COC(=O)C1C[CH]CC1N(C)C + hydrogen atom ([H])   97.1
C-H   COC(=O)C1CC[CH]C1N(C)C + hydrogen atom ([H])   97.8
C-H   COC(=O)C1CCC[C]1N(C)C + hydrogen atom ([H])    90.5
C-H   [CH2]N(C)C1CCCC1C(=O)OC + hydrogen atom ([H])  93.0

## Nc1cccnc1CO

bond  radicals formed                           enthalpy of homolysis (kcal/mol)
C-N   amino radical ([NH2]) + OCc1[c]cccn1      105.0
C-C   Nc1[c]nccc1 + [CH2]O                      97.5
C-O   [CH2]c1ncccc1N + hydroxyl radical ([OH])  84.4
N-H   [NH]c1cccnc1CO + hydrogen atom ([H])      92.0
C-H   Nc1[c]ccnc1CO + hydrogen atom ([H])       113.0
C-H   Nc1c[c]cnc1CO + hydrogen atom ([H])       113.3
C-H   Nc1cc[c]nc1CO + hydrogen atom ([H])       109.0
C-H   Nc1cccnc1[CH]O + hydrogen atom ([H])      80.0
O-H   Nc1cccnc1C[O] + hydrogen atom ([H])       106.3

## COC(=O)CNC(=O)c1cccc(C#N)c1

bond  radicals formed                                        enthalpy of homolysis (kcal/mol)
C-O   methyl radical ([CH3]) + N#Cc1cccc(C(=O)NCC([O])=O)c1  90.6
C-O   methoxy radical (C[O]) + N#Cc1cccc(C(=O)NC[C]=O)c1     102.8
C-C   CO[C]=O + [CH2]NC(=O)c1cccc(C#N)c1                     87.4
C-N   [CH2]C(=O)OC + N#Cc1cccc(C([NH])=O)c1                  91.8
C-N   COC(=O)C[NH] + N#Cc1cccc([C]=O)c1                      98.0
C-C   COC(=O)CN[C]=O + N#Cc1c[c]ccc1                         102.0
C-C   COC(=O)CNC(=O)c1c[c]ccc1 + [C]#N                       133.1
C-H   [CH2]OC(=O)CNC(=O)c1cccc(C#N)c1 + hydrogen atom ([H])  100.2
C-H   COC(=O)[CH]NC(=O)c1cccc(C#N)c1 + hydrogen atom ([H])   84.7
N-H   COC(=O)C[N]C(=O)c1cccc(C#N)c1 + hydrogen atom ([H])    109.0
C-H   COC(=O)CNC(=O)c1[c]ccc(C#N)c1 + hydrogen atom ([H])    111.8
C-H   COC(=O)CNC(=O)c1c[c]cc(C#N)c1 + hydrogen atom ([H])    113.5
C-H   COC(=O)CNC(=O)c1cc[c]c(C#N)c1 + hydrogen atom ([H])    114.7
C-H   COC(=O)CNC(=O)c1[c]c(C#N)ccc1 + hydrogen atom ([H])    113.0